# Conformers (computed, gas phase, atoms numbered as in the SMILES, hydrogens last, ±0.004 eV)

## C(#C[C@@H]1CC[C@@H](C#C[C@@H]2NCCCO2)O1)[C@@H]1Cc2ncoc2C1

conformer: shape; energy above the lowest (eV)
- 1: C8 on C9 axial; 0.000
- 2: C8 on C9 axial; 0.012
- 3: C8 on C9 equatorial; 0.032
- 4: C8 on C9 equatorial; 0.093
- 5: differs in other angles; 0.125

## C(#C[C@@H]1CC[C@@H](C#C[C@H]2NCCCO2)O1)[C@@H]1Cc2ncoc2C1

- 1: C8 on C9 axial; 0.000
- 2: C8 on C9 equatorial; 0.027
- 3: differs in other angles; 0.134
- 4: differs in other angles; 0.222
- 5: differs in other angles; 0.228

## C(#C[C@@H]1CC[C@@H](C#C[C@H]2NCCCO2)O1)[C@H]1Cc2ncoc2C1

- 1: C8 on C9 axial; 0.000
- 2: C8 on C9 axial; 0.095
- 3: C8 on C9 axial; 0.111
- 4: differs in other angles; 0.309
- 5: differs in other angles; 0.310

## C(#CC1CCC1)c1ccnnn1

- 1: differs in other angles; 0.000
- 2: differs in other angles; 0.010
- 3: differs in other angles; 0.034
- 4: differs in other angles; 0.045